**Calculated bond strengths of O=C(OCF)C(O)S (gas phase, 298.15 K, some bonds left out, ±0.02 eV)**

bond: radicals formed, bond dissociation enthalpy (eV)
C-O: O=[C]C(O)S + [O]CF, 4.117
C-F: [CH2]OC(=O)C(O)S + fluorine atom ([F]), 4.972
C-C: O=[C]OCF + O[CH]S, 3.668
C-O: O=C([CH]S)OCF + hydroxyl radical ([OH]), 3.430
C-S: O=C([CH]O)OCF + sulfanyl radical ([SH]), 2.518
C-H: O=C(O[CH]F)C(O)S + hydrogen atom ([H]), 4.428
C-H: O=C(OCF)[C](O)S + hydrogen atom ([H]), 3.523
O-H: [O]C(S)C(=O)OCF + hydrogen atom ([H]), 4.630
S-H: O=C(OCF)C(O)[S] + hydrogen atom ([H]), 3.839